Distorted molecules, computed positions (pm), relaxed positions (pm), forces (nN, ±0.014) and work on the way back, half of force times distance (zJ). Atoms in the order of the SMILES, hydrogens last

CCC(=N)C[S@](C)=O

atom x y z x0 y0 z0 Fx Fy Fz work
C1 -183.3 -134.2 115.0 -191.9 -128.6 124.5 -5.186 6.266 6.210 69
C2 -109.6 -103.6 -3.2 -105.6 -114.8 0.4 13.759 -14.579 6.331 121
C3 36.5 -68.2 17.6 32.5 -60.0 25.1 -2.295 6.884 7.172 60
N4 79.6 -28.1 140.6 82.5 -26.9 137.8 0.659 -2.508 -6.137 8
C5 116.1 -30.9 -102.6 117.3 -40.3 -97.1 3.018 -7.284 1.466 40
S6 95.1 120.9 -173.6 84.7 118.4 -181.5 -8.800 -0.786 -7.224 75
C7 142.1 221.8 -54.5 141.4 227.2 -50.9 4.811 4.418 4.669 19
O8 -62.6 134.0 -182.7 -62.5 135.1 -190.6 4.979 0.120 -0.006 0
H9 -224.4 -31.7 179.9 -208.6 -31.9 171.8 2.448 -3.567 -2.905 31
H10 -149.3 -193.5 192.7 -146.3 -195.2 198.0 2.552 -1.981 1.840 10
H11 -279.3 -173.3 99.4 -289.1 -169.9 98.4 -2.169 -1.209 -1.588 9
H12 -162.1 -53.3 -58.8 -152.3 -48.8 -73.0 -7.301 8.510 -10.763 60
H13 -72.5 -213.5 -48.0 -94.2 -211.6 -49.2 -3.090 3.342 0.221 37
H14 13.3 -49.4 214.4 15.2 -43.2 212.6 -0.731 -0.015 -0.399 0
H15 105.7 -116.3 -177.5 96.9 -115.7 -173.0 -0.215 2.374 0.720 3
H16 220.6 -39.4 -70.6 223.2 -40.5 -71.9 0.170 0.344 -0.234 0
H17 89.4 203.9 38.6 87.2 206.1 41.0 0.096 -0.018 0.299 0
H18 124.8 324.8 -89.6 121.4 328.0 -86.0 0.011 -0.692 0.221 -1
H19 256.3 209.0 -42.2 248.3 212.6 -36.4 -2.719 0.377 0.111 12

Sum of the work: 554 zJ. Energy above the relaxed shape: 552 zJ

ClC/C=C/OCc1ccc(Cl)cc1

atom x y z x0 y0 z0 Fx Fy Fz work
Cl1 247.5 311.5 -259.9 234.3 310.3 -256.5 -2.197 0.267 2.694 19
C2 114.4 305.4 -109.7 112.4 297.0 -124.0 -4.585 -4.945 -9.739 95
C3 112.6 163.3 -62.2 117.3 163.4 -59.8 0.670 7.971 -3.086 -2
C4 161.5 155.3 51.5 158.8 151.0 66.6 5.259 -2.370 19.843 148
O5 174.0 34.8 149.1 172.3 37.9 139.4 -1.707 2.955 -7.653 43
C6 140.8 -79.7 64.4 148.3 -84.8 71.9 9.934 -1.170 4.133 56
C7 4.2 -109.1 57.9 2.2 -112.6 48.5 -3.318 -3.416 -6.837 41
C8 -86.2 -86.4 154.1 -92.5 -79.7 145.2 -7.520 -0.494 -1.847 30
C9 -225.1 -111.8 125.0 -226.8 -109.2 125.9 -3.325 0.163 4.337 5
C10 -268.5 -179.8 8.7 -266.0 -172.9 8.7 -3.924 1.765 2.294 1
Cl11 -440.5 -216.2 -21.0 -433.1 -210.6 -15.8 1.059 0.504 0.924 8
C12 -186.6 -206.0 -91.7 -173.5 -206.5 -89.0 10.491 -0.998 -0.521 68
C13 -41.7 -176.8 -55.9 -39.4 -175.6 -68.4 -1.730 -1.433 -6.590 38
H14 10.1 310.4 -171.8 16.8 316.4 -171.6 4.191 1.191 2.276 18
H15 132.7 386.4 -49.3 134.7 376.6 -53.7 0.938 2.211 2.359 -15
H16 81.3 87.6 -117.2 86.8 78.5 -119.0 -2.354 -4.769 -4.208 19
H17 194.1 229.2 138.4 187.7 237.2 125.2 -1.053 -0.937 -4.824 31
H18 184.6 -156.3 134.3 190.9 -160.4 137.6 -0.180 -0.020 -1.580 -3
H19 212.1 -81.9 -29.3 203.3 -86.5 -22.6 -3.202 0.212 2.346 21
H20 -58.0 -35.2 236.8 -60.9 -29.7 235.7 0.811 2.168 4.119 3
H21 -320.4 -86.0 204.2 -300.6 -83.8 200.4 5.151 -1.056 -3.423 56
H22 -196.8 -261.9 -185.3 -206.0 -255.3 -179.6 -1.060 0.754 0.955 10
H23 31.1 -206.1 -148.0 33.0 -200.6 -144.8 -2.348 1.446 4.031 8

Sum of the work: 700 zJ. Energy above the relaxed shape: 739 zJ